Calculated conformers of CN[C@]1(F)[C@@H](C#N)NCN[C@H]1CO[C@@H]1CCCc2cn[nH]c2C1 (gas phase, atoms numbered as in the SMILES, hydrogens last, machine-learned potential, ±0.004 eV)

conformer: shape, ΔE (eV)
1: C1-N2-C3-F4 56°; N10-C11-C12-O13 -60°; C11-C12-O13-C14 -88°; C12-O13-C14-C15 -84°; N2 on C3 equatorial; F4 on C3 axial; C6 on C5 equatorial; C12 on C11 equatorial, 0.000
2: C1-N2-C3-F4 54°; N10-C11-C12-O13 -60°; C11-C12-O13-C14 163°; C12-O13-C14-C15 57°; N2 on C3 equatorial; F4 on C3 axial; C6 on C5 equatorial; C12 on C11 equatorial, 0.014
3: C1-N2-C3-F4 -176°; N10-C11-C12-O13 -62°; C11-C12-O13-C14 -87°; C12-O13-C14-C15 -84°; N2 on C3 equatorial; F4 on C3 axial; C6 on C5 equatorial; C12 on C11 equatorial, 0.028
4: C1-N2-C3-F4 -179°; N10-C11-C12-O13 -145°; C11-C12-O13-C14 -161°; C12-O13-C14-C15 -153°; N2 on C3 equatorial; F4 on C3 axial; C6 on C5 equatorial; C12 on C11 equatorial, 0.045